## Isomers of C12H25N5O2Si (computed, isolated molecules, 298.15 K, ±0.013 eV)

isomer: ΔH relative to the lowest isomer listed (eV)
Cn1c([C@H](O)[C@@H]2NCC[C@@H]([Si](C)(C)C)N2)cnc1NO: 0.161
Cn1c([C@H](O)[C@H]2NCC[C@@H]([Si](C)(C)C)N2)cnc1NO: 0.000
Cn1c([C@H](O)[C@@H]2NCC[C@H]([Si](C)(C)C)N2)cnc1NO: 0.047
Cn1c([C@H](O)[C@H]2NCC[C@H]([Si](C)(C)C)N2)cnc1NO: 0.091